Computed geometry (isolated molecules, Å, at the energy minimum)

**C#Cc1nccc(CCl)n1, C7H5ClN2**

15
C#Cc1nccc(CCl)n1
C -3.0823 -0.1127 -2.2990
C -2.1661 -0.2604 -1.5306
C -1.0734 -0.4369 -0.6138
N -0.9887 -1.6217 0.0035
C 0.0346 -1.7581 0.8435
C 0.9618 -0.7513 1.0773
C 0.7719 0.4345 0.3854
C 1.6511 1.6490 0.4941
Cl 3.0092 1.4616 1.6218
N -0.2450 0.5997 -0.4639
H -3.8911 0.0161 -2.9745
H 0.1138 -2.7122 1.3478
H 1.7851 -0.8841 1.7601
H 2.0625 1.8836 -0.4832
H 1.0565 2.4929 0.8315

Rotational constants (GHz): 3.141, 0.594, 0.501

**C#Cc1nccc(CO)n1, C7H6N2O**

16
C#Cc1nccc(CO)n1
C -0.5205 0.7052 -3.7227
C -0.1756 0.3267 -2.6321
C 0.2317 -0.1243 -1.3306
N 1.2185 -1.0171 -1.2789
C 1.5741 -1.4178 -0.0532
C 0.9670 -0.9448 1.0943
C -0.0536 -0.0124 0.9255
C -0.8000 0.5872 2.0890
O -1.7670 1.5138 1.6839
N -0.4230 0.3986 -0.2823
H -0.8180 1.0339 -4.6874
H 2.3761 -2.1421 -0.0047
H 1.2698 -1.2802 2.0754
H -0.0758 1.0676 2.7534
H -1.2685 -0.2252 2.6531
H -1.7352 1.5308 0.7174

Rotational constants (GHz): 2.133, 1.090, 0.725

**C#Cc1nccc([SiH3])n1, C6H6N2Si**

15
C#Cc1nccc([SiH3])n1
C 0.3440 1.0334 3.7326
C 0.0232 0.6811 2.6260
C -0.3608 0.2612 1.3060
N -1.6529 -0.0478 1.1275
C -1.9912 -0.4311 -0.1006
C -1.0718 -0.5090 -1.1388
C 0.2475 -0.1697 -0.8543
Si 1.6472 -0.2097 -2.1105
N 0.6053 0.2195 0.3844
H 0.6269 1.3431 4.7078
H -3.0329 -0.6832 -0.2523
H -1.3732 -0.8217 -2.1280
H 2.6769 -1.1580 -1.6558
H 2.2208 1.1398 -2.2384
H 1.0911 -0.6479 -3.4057

Rotational constants (GHz): 2.648, 0.944, 0.701

**C=C(C)c1ccnc(C(C)C)n1, C10H14N2**

26
C=C(C)c1ccnc(C(C)C)n1
C -1.6001 2.6239 -0.9623
C -0.2927 2.3949 -1.1287
C 0.6050 3.3842 -1.8124
C 0.3126 1.1383 -0.6326
C 1.6692 0.8684 -0.7847
C 2.1357 -0.3390 -0.2836
N 1.3471 -1.2215 0.3195
C 0.0526 -0.8774 0.4219
C -0.8540 -1.8668 1.1055
C -0.8713 -3.1880 0.3411
C -0.4096 -2.0815 2.5500
N -0.4921 0.2513 -0.0223
H -2.0467 3.5397 -1.3222
H -2.2265 1.8985 -0.4667
H 1.4022 3.7211 -1.1481
H 1.0779 2.9491 -2.6939
H 0.0352 4.2547 -2.1270
H 2.3404 1.5601 -1.2683
H 3.1817 -0.6063 -0.3704
H -1.8511 -1.4272 1.0937
H 0.1278 -3.6215 0.3240
H -1.5481 -3.8929 0.8233
H -1.2019 -3.0455 -0.6875
H 0.5974 -2.4958 2.5730
H -0.4082 -1.1446 3.1065
H -1.0825 -2.7762 3.0520

Rotational constants (GHz): 1.896, 0.564, 0.481